## Reaction enthalpies from bond strengths, computed (isolated molecules, 298.15 K, bond dissociation enthalpies in kcal/mol, ±0.6 kcal/mol)

CCc1cc(CO)on1 + OO → CCc1cc(C(O)O)on1 + O: ΔH -70.9 kcal/mol
  broken: C-H in CCc1cc(CO)on1 83.9, O-O in OO 50.1
  formed: C-O in CCc1cc(C(O)O)on1 86.3, H-O in O 118.6

CCc1cccc(OCS(C)(=O)=O)c1 + CCl → CCCc1cccc(OCS(C)(=O)=O)c1 + Cl: ΔH -7.7 kcal/mol
  broken: C-H in CCc1cccc(OCS(C)(=O)=O)c1 102.3, C-Cl in CCl 83.6
  formed: C-C in CCCc1cccc(OCS(C)(=O)=O)c1 90.6, H-Cl in Cl 103.0

COC(C)(NC(C)=O)OC + OO → COC(C)(O)NC(C)=O + COO: ΔH -7.1 kcal/mol
  broken: C-O in COC(C)(NC(C)=O)OC 89.2, O-O in OO 50.1
  formed: C-O in COC(C)(O)NC(C)=O 102.3, O-O in COO 44.1

C=CCNC(=O)OC[N+](=O)[O-] + ClCl → C=CCl + O=C(NCCl)OC[N+](=O)[O-]: ΔH -19.9 kcal/mol
  broken: C-C in C=CCNC(=O)OC[N+](=O)[O-] 95.5, Cl-Cl in ClCl 57.8
  formed: C-Cl in C=CCl 94.6, C-Cl in O=C(NCCl)OC[N+](=O)[O-] 78.6

OCCCCCCBr + F → FCCCCCCBr + O: ΔH -0.9 kcal/mol
  broken: C-O in OCCCCCCBr 94.4, F-H in F 136.3
  formed: C-F in FCCCCCCBr 113.0, O-H in O 118.6

CCOCCc1ccccc1 + ClCl → CCOCCc1cccc(Cl)c1 + Cl: ΔH -29.8 kcal/mol
  broken: C-H in CCOCCc1ccccc1 112.5, Cl-Cl in ClCl 57.8
  formed: C-Cl in CCOCCc1cccc(Cl)c1 97.1, H-Cl in Cl 103.0